Electron affinities of radicals (calculated, gas phase, 298.15 K, machine-learned potential, ±0.5 kcal/mol)

radical: anion, electron affinity (kcal/mol)
[NH]c1cocc1C(=O)O: [NH-]c1cocc1C(=O)O, 34.8
[C]#CN1CCN(C2CC2)CC1: [C-]#CN1CCN(C2CC2)CC1, 46.0
[CH2]C(=O)Oc1cc(-c2ccccc2)[nH]n1: [CH2-]C(=O)Oc1cc(-c2ccccc2)[nH]n1, 49.5
[CH2]C(=O)c1cc([Si](C)(C)C)on1: [CH2-]C(=O)c1cc([Si](C)(C)C)on1, 50.1
O=C(Br)[CH]C1CO1: O=C(Br)[CH-]C1CO1, 67.9
CC(=O)OC1=N[N]C(c2ccccc2)=C1: CC(=O)Oc1cc(-c2ccccc2)[n-]n1, 73.0
Nc1cocc1C([O])=O: Nc1cocc1C(=O)[O-], 88.4